Electron affinities of radicals, calculated (gas phase, 298.15 K, from a machine-learned potential, ±2 kJ/mol)

radical	anion	electron affinity (kJ/mol)
[C]#CCC1C=C1Cc1ccccc1	[C-]#CCC1C=C1Cc1ccccc1	296